**Electron affinities of radicals, computed (isolated molecules, 298.15 K, ±0.02 eV)**

radical: anion | electron affinity (eV)
CC(C)(C)C1CC(=O)N([O])C1: CC(C)(C)C1CC(=O)N([O-])C1 | 1.626
CC(C)(C)C1[CH]C(=O)N(O)C1: CC(C)(C)C1[CH-]C(=O)N(O)C1 | 2.012
CC(C)(C)C1[CH]C(=O)N(F)C1: CC(C)(C)C1[CH-]C(=O)N(F)C1 | 2.172
CC(C)(C)C1[CH]C(=O)N(S(C)(=O)=O)C1: CC(C)(C)C1[CH-]C(=O)N(S(C)(=O)=O)C1 | 2.350
[CH2]S(=O)(=O)N1CC(C(C)(C)C)CC1=O: [CH2-]S(=O)(=O)N1CC(C(C)(C)C)CC1=O | 2.548